## Reaction thermochemistry (computed, gas phase, 298.15 K, from a machine-learned potential, ±0.9 kcal/mol)

| reaction | ΔH (kcal/mol) |
| --- | --- |
| CCC1=CCCC1c1ccc(OC)cc1 + Cl -> CCC1C(Cl)CCC1c1ccc(OC)cc1 | -12.8 |
| CCC1=CCCC1c1ccc(OC)cc1 + BrBr -> CCC1(Br)C(Br)CCC1c1ccc(OC)cc1 | -28.0 |
| CCC1=CCCC1c1ccc(OC)cc1 + C -> CC + COc1ccc(C2CCC=C2C)cc1 | 2.6 |
| CCC1=CCCC1c1ccc(OC)cc1 + ClCl -> CCC1=CCCC1c1ccc(OC)c(Cl)c1 + Cl | -28.0 |
| CCC1=CCCC1c1ccc(OC)cc1 + ClCl -> CCC1=CCC(Cl)C1c1ccc(OC)cc1 + Cl | -31.2 |
| CCC1=CCCC1c1ccc(OC)cc1 + ClCl -> COc1ccc(C2CCC=C2CCCl)cc1 + Cl | -29.3 |
| CCC1=CCCC1c1ccc(OC)cc1 + ClCl -> CCC1=CCCC1c1ccc(OC)cc1Cl + Cl | -29.7 |
| CCC1=CCCC1c1ccc(OC)cc1 + O -> CCC1C(O)CCC1c1ccc(OC)cc1 | -6.3 |